Conformers of OB(O)[C@@H]1CC[C@@H]2CC[C@@H]2C1, computed (isolated molecules, atoms numbered as in the SMILES, hydrogens last, from a machine-learned potential, ±0.4 kJ/mol)

conformer,shape,relative energy (kJ/mol)
1,H12-O1-B2-O3 0°; O1-B2-O3-H13 179°; O1-B2-C4-C5 -7°,0.00
2,H12-O1-B2-O3 -180°; O1-B2-O3-H13 180°; O1-B2-C4-C5 112°,17.79
3,H12-O1-B2-O3 0°; O1-B2-O3-H13 0°; O1-B2-C4-C5 -180°,21.66
4,H12-O1-B2-O3 1°; O1-B2-O3-H13 0°; O1-B2-C4-C5 -162°,21.94
5,H12-O1-B2-O3 0°; O1-B2-O3-H13 1°; O1-B2-C4-C5 23°,25.64